## Tautomers (computed, isolated molecules, 298.15 K, ±1.4 to 3 kJ/mol)

tautomer A: tautomer B; ΔH (A to B) (kJ/mol); ΔG (A to B) (kJ/mol)
- O=C(O)c1ccc2nc(CO)[nH]c2c1: O=C(O)C1C=CC2=NC(CO)=NC2=C1; 150.7; 150.5
- O=C(O)c1ccc2nc(CO)[nH]c2c1: OCC1=Nc2cc(=C(O)O)ccc2=N1; 167.4; 168.4
- O=C(O)c1ccc2nc(CO)[nH]c2c1: O=C(O)c1ccc2[nH]c(CO)nc2c1; 0.4; 0.4
- NCC(=O)C(=O)CC1CCC1: NCC(O)C(=O)CC1=CCC1; 41.5; 45.7
- NCC(=O)C(=O)CC1CCC1: N=CC(=O)C(O)CC1CCC1; 26.5; 30.5
- NCC(=O)C(=O)CC1CCC1: N=CC(O)C(O)CC1=CCC1; 70.4; 74.5
- NCC(=O)C(=O)CC1CCC1: NCC(O)=C(O)CC1=CCC1; 84.0; 86.9
- O=C=CC=CCCl: OC#CC=CCCl; 130.0; 126.0
- O=C(O)CC(=S)COc1ccccc1: OC(O)=CC(=S)COc1ccccc1; 10.4; 15.1
- O=C(O)CC(=S)COc1ccccc1: O=C(O)CC(S)=COc1ccccc1; -3.4; -6.5
- O=C(O)CC(=S)COc1ccccc1: O=C(O)C=C(S)COc1ccccc1; -15.3; -13.6
- O=C(O)CC(=S)COc1ccccc1: OC(O)=CC(S)=COc1ccccc1; 71.9; 70.7
- CC(C)(C)N1CC(N)CC1=O: CC(C)(C)N1CC(N)C=C1O; 115.0; 114.7
- CC(C)CNC(=O)OCCc1ccccc1: CC(C)CN=C(O)OCCc1ccccc1; 81.7; 83.4
- CC(=O)C1CCN(Cl)C(=O)C1: CC(O)=C1C=C(O)N(Cl)CC1; 94.7; 97.3
- CC(=O)C1CCN(Cl)C(=O)C1: C=C(O)C1CCN(Cl)C(=O)C1; 41.3; 47.0
- CC(=O)C1CCN(Cl)C(=O)C1: C=C(O)C1C=C(O)N(Cl)CC1; 119.8; 124.6
- CC(=O)C1CCN(Cl)C(=O)C1: CC(O)=C1CCN(Cl)C(=O)C1; 42.6; 43.6
- O=C(CS)OCCc1ccccc1: OC(=CS)OCCc1ccccc1; 91.9; 91.9
- O=C(CS)OCCc1ccccc1: OC(C=S)OCCc1ccccc1; 117.5; 117.4